**Conformers of C=C[C@H](Cc1ccccc1)OC(=O)CP(C)C, calculated (isolated molecules, atoms numbered as in the SMILES, hydrogens last, machine-learned potential, ±0.004 eV)**

| conformer | shape | relative energy (eV) |
| --- | --- | --- |
| 1 | C1-C2-C3-C4 -123°; C2-C3-C4-C5 -179°; C3-C4-C5-C6 138°; C2-C3-O11-C12 -100°; C3-O11-C12-O13 -6° | 0.000 |
| 2 | C1-C2-C3-C4 -109°; C2-C3-C4-C5 75°; C3-C4-C5-C6 78°; C2-C3-O11-C12 -155°; C3-O11-C12-O13 -2° | 0.013 |
| 3 | C1-C2-C3-C4 -125°; C2-C3-C4-C5 65°; C3-C4-C5-C6 74°; C2-C3-O11-C12 -86°; C3-O11-C12-O13 -3° | 0.033 |
| 4 | C1-C2-C3-C4 0°; C2-C3-C4-C5 178°; C3-C4-C5-C6 -78°; C2-C3-O11-C12 -82°; C3-O11-C12-O13 2° | 0.054 |
| 5 | C1-C2-C3-C4 118°; C2-C3-C4-C5 68°; C3-C4-C5-C6 -103°; C2-C3-O11-C12 -156°; C3-O11-C12-O13 0° | 0.078 |